# Geometry of CS[C@H]1NC[C@H]2[C@@H](CN)CCCC[C@@]2(F)N1, C11H22FN3S, computed (isolated molecules, Å, at the energy minimum)

38
CS[C@H]1NC[C@H]2[C@@H](CN)CCCC[C@@]2(F)N1 C11H22FN3S
H 0.3025 2.1891 0.6897
C -0.2180 -0.5732 -1.3179
C 1.2865 -0.6907 1.6621
C -1.7597 1.2734 -1.7977
C -0.2226 -2.0047 -0.8099
H 1.1174 1.0365 -1.3526
C 2.8180 0.9565 0.5609
H -3.7372 0.2144 0.0608
H -1.0257 -3.1545 0.8035
H 0.3333 -2.3574 2.6024
F 0.3513 -0.6629 -2.6248
H 0.7530 -2.4455 -1.0159
S -3.5370 1.6272 -1.8796
H 0.6050 0.0194 2.1391
C 1.7507 -0.1158 0.3215
H 4.4961 -0.1924 0.3874
H 2.2421 -0.9132 -0.2489
H 1.3793 -2.7946 1.2695
H -0.9256 0.9301 0.8695
C 0.6344 0.4609 -0.5595
N -1.5625 -0.1137 -1.4089
N -1.0395 2.1532 -0.8838
C 0.6316 -2.0641 1.5937
C -0.5748 -2.1704 0.6676
H -0.9407 -2.5429 -1.4328
H -1.4255 1.4602 -2.8234
H 4.6872 1.0683 1.3893
H -2.1111 -0.7217 -2.0028
C -0.2863 1.4487 0.1479
H 2.9892 1.5051 -0.3721
H -1.6705 2.8340 -0.4889
H 2.1650 -0.7579 2.3046
H 2.4525 1.6771 1.2956
H -1.3401 -1.4411 0.9448
H -5.0903 1.3503 -0.1329
C -4.0104 1.2366 -0.1845
H -3.5510 1.9229 0.5238
N 4.0334 0.3528 1.1032

Rotational constants (GHz): 0.783, 0.298, 0.277